# Calculated conformers (isolated molecules, atoms numbered as in the SMILES, hydrogens last, ±0.004 eV)

## CN(c1ccccc1)c1cncc(/C=N\O)n1

{"conformer": "1", "shape": "C1-N2-C3-C4 -109°; C1-N2-C9-C10 -177°; C12-C13-C14-N15 -180°; C14-N15-O16-H29 0°; hydrogen bond O16-H···N17 1.75 Å", "relative_energy_ev": 0.000}
{"conformer": "2", "shape": "C1-N2-C3-C4 -111°; C1-N2-C9-C10 -176°; C12-C13-C14-N15 -1°; C14-N15-O16-H29 -180°", "relative_energy_ev": 0.054}

## CN(c1ccccc1)c1cncc2ccc(/C=N/O)cc12

{"conformer": "1", "shape": "C1-N2-C3-C4 -61°; C1-N2-C9-C10 -19°; C15-C16-C17-N18 1°; C17-N18-O19-H35 -180°", "relative_energy_ev": 0.000}
{"conformer": "2", "shape": "C1-N2-C3-C4 -20°; C1-N2-C9-C10 -48°; C15-C16-C17-N18 1°; C17-N18-O19-H35 -180°", "relative_energy_ev": 0.003}
{"conformer": "3", "shape": "C1-N2-C3-C4 -177°; C1-N2-C9-C10 -100°; C15-C16-C17-N18 1°; C17-N18-O19-H35 179°", "relative_energy_ev": 0.004}
{"conformer": "4", "shape": "C1-N2-C3-C4 -177°; C1-N2-C9-C10 -99°; C15-C16-C17-N18 0°; C17-N18-O19-H35 180°", "relative_energy_ev": 0.005}

## CN(c1ccccc1)c1cncc2ccc(/C=N\O)cc12

{"conformer": "1", "shape": "C1-N2-C3-C4 4°; C1-N2-C9-C10 -90°; C15-C16-C17-N18 -169°; C17-N18-O19-H35 176°", "relative_energy_ev": 0.000}
{"conformer": "2", "shape": "C1-N2-C3-C4 0°; C1-N2-C9-C10 -103°; C15-C16-C17-N18 174°; C17-N18-O19-H35 -180°", "relative_energy_ev": 0.008}
{"conformer": "3", "shape": "C1-N2-C3-C4 -21°; C1-N2-C9-C10 -48°; C15-C16-C17-N18 3°; C17-N18-O19-H35 -180°", "relative_energy_ev": 0.014}
{"conformer": "4", "shape": "C1-N2-C3-C4 0°; C1-N2-C9-C10 -98°; C15-C16-C17-N18 6°; C17-N18-O19-H35 179°", "relative_energy_ev": 0.014}
{"conformer": "5", "shape": "C1-N2-C3-C4 -177°; C1-N2-C9-C10 -100°; C15-C16-C17-N18 -1°; C17-N18-O19-H35 -179°", "relative_energy_ev": 0.015}

## CN(c1ccccc1)c1cnccn1

{"conformer": "1", "shape": "C1-N2-C3-C4 -69°; C1-N2-C9-C10 177°", "relative_energy_ev": 0.000}
{"conformer": "2", "shape": "C1-N2-C3-C4 134°; C1-N2-C9-C10 -6°", "relative_energy_ev": 0.091}
{"conformer": "3", "shape": "C1-N2-C3-C4 -55°; C1-N2-C9-C10 -3°", "relative_energy_ev": 0.095}

## CN(c1ccccc1)c1cncs1

{"conformer": "1", "shape": "C1-N2-C3-C4 -68°; C1-N2-C9-C10 -4°", "relative_energy_ev": 0.000}
{"conformer": "2", "shape": "C1-N2-C3-C4 174°; C1-N2-C9-C10 109°", "relative_energy_ev": 0.002}
{"conformer": "3", "shape": "C1-N2-C3-C4 -146°; C1-N2-C9-C10 15°", "relative_energy_ev": 0.023}
{"conformer": "4", "shape": "C1-N2-C3-C4 65°; C1-N2-C9-C10 -173°", "relative_energy_ev": 0.052}

## CN(c1ccccc1)c1cnnc2cnn([Si](C)(C)C)c12

{"conformer": "1", "shape": "C1-N2-C3-C4 -27°; C1-N2-C9-C10 -45°; N15-N16-Si17-C18 27°", "relative_energy_ev": 0.000}
{"conformer": "2", "shape": "C1-N2-C3-C4 171°; C1-N2-C9-C10 -80°; N15-N16-Si17-C18 -115°", "relative_energy_ev": 0.023}
{"conformer": "3", "shape": "C1-N2-C3-C4 174°; C1-N2-C9-C10 -84°; N15-N16-Si17-C18 121°", "relative_energy_ev": 0.024}
{"conformer": "4", "shape": "C1-N2-C3-C4 166°; C1-N2-C9-C10 -69°; N15-N16-Si17-C18 -121°", "relative_energy_ev": 0.026}